**Computed reaction enthalpies from bond strengths (gas phase, 298.15 K, bond dissociation enthalpies in kcal/mol, machine-learned potential, ±0.6 kcal/mol)**

CCC(O)C(=O)OCCl + chloromethane, CCl -> methane, C + O=C(OCCl)C(O)CCCl; broken H-C in CCC(O)C(=O)OCCl 101.9, C-Cl in chloromethane, CCl 83.6; formed H-C in methane, C 104.7, C-Cl in O=C(OCCl)C(O)CCCl 84.0; ΔH 185.5 - 188.7 = -3.2 kcal/mol

O=CCC(CCO)OC(F)(F)F + hydrogen chloride, Cl -> O=CC(Cl)C(CCO)OC(F)(F)F + hydrogen, [H][H]; broken C-H in O=CCC(CCO)OC(F)(F)F 91.2, Cl-H in hydrogen chloride, Cl 103.0; formed C-Cl in O=CC(Cl)C(CCO)OC(F)(F)F 70.7, H-H in hydrogen, [H][H] 104.1; ΔH 194.2 - 174.8 = 19.4 kcal/mol

(4-methoxyphenyl)cyclopentane, COc1ccc(C2CCCC2)cc1 + hydrogen bromide, Br -> COc1ccc(C2(Br)CCCC2)cc1 + hydrogen, [H][H]; broken C-H in (4-methoxyphenyl)cyclopentane, COc1ccc(C2CCCC2)cc1 82.8, Br-H in hydrogen bromide, Br 87.2; formed C-Br in COc1ccc(C2(Br)CCCC2)cc1 56.8, H-H in hydrogen, [H][H] 104.1; ΔH 170.0 - 160.9 = 9.1 kcal/mol

CC(=O)c1cc(C2CC2)ccn1 + hydrogen bromide, Br -> bromocyclopropane, BrC1CC1 + 2-acetylpyridine, CC(=O)c1ccccn1; broken C-C in CC(=O)c1cc(C2CC2)ccn1 113.6, Br-H in hydrogen bromide, Br 87.2; formed C-Br in bromocyclopropane, BrC1CC1 77.5, C-H in 2-acetylpyridine, CC(=O)c1ccccn1 112.1; ΔH 200.8 - 189.6 = 11.2 kcal/mol